Effects of one substituent, computed (isolated molecules, 298.15 K, from a machine-learned potential, ±0.5 kcal/mol)

Bond dissociation enthalpy:

| substituent | molecule | product | bond dissociation enthalpy (kcal/mol) |
| --- | --- | --- | --- |
| methyl | CCNC(=O)NCC | C[CH]NC(=O)NCC + [H] | 92.2 |
| isopropyl | CCNC(=O)NCC(C)C | C[CH]NC(=O)NCC(C)C + [H] | 92.3 |
| carbamoyl | CCNC(=O)NCC(N)=O | C[CH]NC(=O)NCC(N)=O + [H] | 92.5 |
| tert-butyl | CCNC(=O)NCC(C)(C)C | C[CH]NC(=O)NCC(C)(C)C + [H] | 92.7 |
| H | CCNC(=O)NC | C[CH]NC(=O)NC + [H] | 92.7 |
| ethynyl | C#CCNC(=O)NCC | C#CCNC(=O)N[CH]C + [H] | 92.8 |
| benzyl | CCNC(=O)NCCc1ccccc1 | C[CH]NC(=O)NCCc1ccccc1 + [H] | 92.9 |
| formyl | CCNC(=O)NCC=O | C[CH]NC(=O)NCC=O + [H] | 93.0 |
| aminomethyl | CCNC(=O)NCCN | C[CH]NC(=O)NCCN + [H] | 93.0 |
| carboxy | CCNC(=O)NCC(=O)O | C[CH]NC(=O)NCC(=O)O + [H] | 93.0 |
| acetyl | CCNC(=O)NCC(C)=O | C[CH]NC(=O)NCC(C)=O + [H] | 93.1 |
| cyano | CCNC(=O)NCC#N | C[CH]NC(=O)NCC#N + [H] | 93.2 |
| acetoxy | CCNC(=O)NCOC(C)=O | C[CH]NC(=O)NCOC(C)=O + [H] | 93.5 |
| methoxycarbonyl | CCNC(=O)NCC(=O)OC | C[CH]NC(=O)NCC(=O)OC + [H] | 93.5 |
| acetamido | CCNC(=O)NCNC(C)=O | C[CH]NC(=O)NCNC(C)=O + [H] | 93.6 |
| nitro | CCNC(=O)NC[N+](=O)[O-] | C[CH]NC(=O)NC[N+](=O)[O-] + [H] | 93.6 |
| cyclopropyl | CCNC(=O)NCC1CC1 | C[CH]NC(=O)NCC1CC1 + [H] | 93.6 |
| methylsulfonyl | CCNC(=O)NCS(C)(=O)=O | C[CH]NC(=O)NCS(C)(=O)=O + [H] | 93.6 |
| phenyl | CCNC(=O)NCc1ccccc1 | C[CH]NC(=O)NCc1ccccc1 + [H] | 93.6 |
| ethyl | CCCNC(=O)NCC | C[CH]NC(=O)NCCC + [H] | 93.6 |
| amino | CCNC(=O)NCN | C[CH]NC(=O)NCN + [H] | 93.7 |
| methylthio | CCNC(=O)NCSC | C[CH]NC(=O)NCSC + [H] | 93.7 |
| vinyl | C=CCNC(=O)NCC | C=CCNC(=O)N[CH]C + [H] | 93.8 |
| methoxy | CCNC(=O)NCOC | C[CH]NC(=O)NCOC + [H] | 93.8 |
| hydroxymethyl | CCNC(=O)NCCO | C[CH]NC(=O)NCCO + [H] | 93.8 |
| hydroxy | CCNC(=O)NCO | C[CH]NC(=O)NCO + [H] | 93.9 |
| chloro | CCNC(=O)NCCl | C[CH]NC(=O)NCCl + [H] | 93.9 |
| trifluoromethyl | CCNC(=O)NCC(F)(F)F | C[CH]NC(=O)NCC(F)(F)F + [H] | 93.9 |
| bromo | CCNC(=O)NCBr | C[CH]NC(=O)NCBr + [H] | 94.0 |
| fluoro | CCNC(=O)NCF | C[CH]NC(=O)NCF + [H] | 94.1 |
| dimethylamino | CCNC(=O)NCN(C)C | C[CH]NC(=O)NCN(C)C + [H] | 95.3 |
| mercapto | CCNC(=O)NCS | C[CH]NC(=O)NCS + [H] | 95.3 |

Deprotonation enthalpy:

| substituent | molecule | product | deprotonation enthalpy (kcal/mol) |
| --- | --- | --- | --- |
| methylsulfonyl | CSCC(N)CS(C)(=O)=O | CSCC([NH-])CS(C)(=O)=O | 372.1 |
| hydroxymethyl | CSCC(N)CCO | CSCC([NH-])CCO | 373.3 |
| nitro | CSCC(N)C[N+](=O)[O-] | CSCC([NH-])C[N+](=O)[O-] | 373.6 |
| cyano | CSCC(N)CC#N | CSCC([NH-])CC#N | 375.4 |
| acetamido | CSCC(N)CNC(C)=O | CSCC([NH-])CNC(C)=O | 376.3 |
| hydroxy | CSCC(N)CO | CSCC([NH-])CO | 378.3 |
| trifluoromethyl | CSCC(N)CC(F)(F)F | CSCC([NH-])CC(F)(F)F | 380.1 |
| fluoro | CSCC(N)CF | CSCC([NH-])CF | 382.0 |
| benzyl | CSCC(N)CCc1ccccc1 | CSCC([NH-])CCc1ccccc1 | 382.5 |
| ethynyl | C#CCC(N)CSC | C#CCC([NH-])CSC | 382.9 |
| acetyl | CSCC(N)CC(C)=O | CSCC([NH-])CC(C)=O | 383.0 |
| aminomethyl | CSCC(N)CCN | CSCC([NH-])CCN | 383.1 |
| methylthio | CSCC(N)CSC | CSCC([NH-])CSC | 383.7 |
| acetoxy | CSCC(N)COC(C)=O | CSCC([NH-])COC(C)=O | 384.2 |
| formyl | CSCC(N)CC=O | CSCC([NH-])CC=O | 384.2 |
| amino | CSCC(N)CN | CSCC([NH-])CN | 385.0 |
| tert-butyl | CSCC(N)CC(C)(C)C | CSCC([NH-])CC(C)(C)C | 385.2 |
| phenyl | CSCC(N)Cc1ccccc1 | CSCC([NH-])Cc1ccccc1 | 385.5 |
| methoxycarbonyl | COC(=O)CC(N)CSC | COC(=O)CC([NH-])CSC | 385.7 |
| vinyl | C=CCC(N)CSC | C=CCC([NH-])CSC | 386.0 |
| isopropyl | CSCC(N)CC(C)C | CSCC([NH-])CC(C)C | 387.6 |
| dimethylamino | CSCC(N)CN(C)C | CSCC([NH-])CN(C)C | 387.6 |
| cyclopropyl | CSCC(N)CC1CC1 | CSCC([NH-])CC1CC1 | 388.1 |
| methoxy | COCC(N)CSC | COCC([NH-])CSC | 388.6 |
| ethyl | CCCC(N)CSC | CCCC([NH-])CSC | 388.7 |
| H | CSCC(C)N | CSCC(C)[NH-] | 388.8 |
| methyl | CCC(N)CSC | CCC([NH-])CSC | 388.8 |

| substituent | molecule | product | deprotonation enthalpy (kcal/mol) |
| --- | --- | --- | --- |
| carboxy | CN(C)c1cccc(C(=O)CC(=O)O)c1 | CN(C)c1cccc(C(=O)[CH-]C(=O)O)c1 | 329.2 |
| nitro | CN(C)c1cccc(C(=O)C[N+](=O)[O-])c1 | CN(C)c1cccc(C(=O)[CH-][N+](=O)[O-])c1 | 333.7 |
| formyl | CN(C)c1cccc(C(=O)CC=O)c1 | CN(C)c1cccc(C(=O)[CH-]C=O)c1 | 336.0 |
| cyano | CN(C)c1cccc(C(=O)CC#N)c1 | CN(C)c1cccc(C(=O)[CH-]C#N)c1 | 336.5 |
| methylsulfonyl | CN(C)c1cccc(C(=O)CS(C)(=O)=O)c1 | CN(C)c1cccc(C(=O)[CH-]S(C)(=O)=O)c1 | 337.7 |
| carbamoyl | CN(C)c1cccc(C(=O)CC(N)=O)c1 | CN(C)c1cccc(C(=O)[CH-]C(N)=O)c1 | 338.6 |
| acetyl | CC(=O)CC(=O)c1cccc(N(C)C)c1 | CC(=O)[CH-]C(=O)c1cccc(N(C)C)c1 | 339.2 |
| methoxycarbonyl | COC(=O)CC(=O)c1cccc(N(C)C)c1 | COC(=O)[CH-]C(=O)c1cccc(N(C)C)c1 | 344.9 |
| trifluoromethyl | CN(C)c1cccc(C(=O)CC(F)(F)F)c1 | CN(C)c1cccc(C(=O)[CH-]C(F)(F)F)c1 | 346.5 |
| phenyl | CN(C)c1cccc(C(=O)Cc2ccccc2)c1 | CN(C)c1cccc(C(=O)[CH-]c2ccccc2)c1 | 346.7 |
| ethynyl | C#CCC(=O)c1cccc(N(C)C)c1 | C#C[CH-]C(=O)c1cccc(N(C)C)c1 | 347.4 |
| vinyl | C=CCC(=O)c1cccc(N(C)C)c1 | C=C[CH-]C(=O)c1cccc(N(C)C)c1 | 348.9 |
| acetamido | CC(=O)NCC(=O)c1cccc(N(C)C)c1 | CC(=O)N[CH-]C(=O)c1cccc(N(C)C)c1 | 349.1 |
| mercapto | CN(C)c1cccc(C(=O)CS)c1 | CN(C)c1cccc(C(=O)[CH-]S)c1 | 351.0 |
| chloro | CN(C)c1cccc(C(=O)CCl)c1 | CN(C)c1cccc(C(=O)[CH-]Cl)c1 | 352.6 |
| bromo | CN(C)c1cccc(C(=O)CBr)c1 | CN(C)c1cccc(C(=O)[CH-]Br)c1 | 352.7 |
| methylthio | CSCC(=O)c1cccc(N(C)C)c1 | CS[CH-]C(=O)c1cccc(N(C)C)c1 | 353.0 |
| hydroxymethyl | CN(C)c1cccc(C(=O)CCO)c1 | CN(C)c1cccc(C(=O)[CH-]CO)c1 | 354.5 |
| hydroxy | CN(C)c1cccc(C(=O)CO)c1 | CN(C)c1cccc(C(=O)[CH-]O)c1 | 355.6 |
| acetoxy | CC(=O)OCC(=O)c1cccc(N(C)C)c1 | CC(=O)O[CH-]C(=O)c1cccc(N(C)C)c1 | 356.4 |
| aminomethyl | CN(C)c1cccc(C(=O)CCN)c1 | CN(C)c1cccc(C(=O)[CH-]CN)c1 | 357.9 |
| fluoro | CN(C)c1cccc(C(=O)CF)c1 | CN(C)c1cccc(C(=O)[CH-]F)c1 | 358.9 |
| tert-butyl | CN(C)c1cccc(C(=O)CC(C)(C)C)c1 | CN(C)c1cccc(C(=O)[CH-]C(C)(C)C)c1 | 359.0 |
| methoxy | COCC(=O)c1cccc(N(C)C)c1 | CO[CH-]C(=O)c1cccc(N(C)C)c1 | 359.4 |
| amino | CN(C)c1cccc(C(=O)CN)c1 | CN(C)c1cccc(C(=O)[CH-]N)c1 | 359.5 |
| cyclopropyl | CN(C)c1cccc(C(=O)CC2CC2)c1 | CN(C)c1cccc(C(=O)[CH-]C2CC2)c1 | 359.8 |
| dimethylamino | CN(C)CC(=O)c1cccc(N(C)C)c1 | CN(C)[CH-]C(=O)c1cccc(N(C)C)c1 | 360.1 |
| isopropyl | CC(C)CC(=O)c1cccc(N(C)C)c1 | CC(C)[CH-]C(=O)c1cccc(N(C)C)c1 | 360.8 |
| ethyl | CCCC(=O)c1cccc(N(C)C)c1 | CC[CH-]C(=O)c1cccc(N(C)C)c1 | 361.8 |
| methyl | CCC(=O)c1cccc(N(C)C)c1 | C[CH-]C(=O)c1cccc(N(C)C)c1 | 363.5 |
| H | CC(=O)c1cccc(N(C)C)c1 | [CH2-]C(=O)c1cccc(N(C)C)c1 | 364.4 |